**Molecules in contact, computed (isolated molecules, best geometry found, against the relaxed molecules far apart, ±0.4 kJ/mol)**

| pair | binding energy (kJ/mol) | closest contact |
| --- | --- | --- |
| C#C[C@@H](C)Br with COC | 17.2 | H···O 2.32 Å |
| O=[N+]([O-])/C=C/P with CBr | 18.3 | O···H 2.54 Å |
| CC(=O)/C=C/F with CC#N | 20.5 | O···H 2.33 Å |
| ClC(Cl)Cl with OC=O | 24.9 | H···O 2.22 Å |
| [C-]#[N+]CN with CC=O | 28.4 | H···O 2.20 Å |
| O=C=C[SiH3] with CNC(C)=O | 28.6 | H···H 2.51 Å |
| NCC[C@@H](N)O with Cl | 42.8 | N···H 1.66 Å |
| C[NH3+] with CC(=O)O | 92.0 | H···O 1.65 Å |

19
C#C[C@@H](C)Br and COC, binding energy 17.2 kJ/mol
C -0.578 3.292 2.309
C -0.586 2.174 1.860
C -0.544 0.824 1.329
C 0.498 -0.050 2.001
Br -2.319 -0.002 1.551
H -0.582 4.278 2.702
H -0.401 0.830 0.254
H 0.491 -1.040 1.553
H 0.302 -0.127 3.067
H 1.480 0.400 1.855
C -0.844 -1.517 -1.837
O 0.227 -0.754 -1.324
C 1.337 -0.789 -2.190
H -1.667 -1.439 -1.132
H -1.161 -1.137 -2.812
H -0.556 -2.567 -1.947
H 2.123 -0.188 -1.742
H 1.083 -0.377 -3.171
H 1.697 -1.813 -2.325

15
O=[N+]([O-])/C=C/P and CBr, binding energy 18.3 kJ/mol
O 2.108 -0.162 0.236
N 1.156 0.590 0.061
O 0.964 1.249 -0.951
C 0.201 0.669 1.157
C -0.881 1.432 1.053
P -2.064 1.720 2.394
H 0.487 0.044 1.985
H -1.014 1.991 0.134
H -3.190 1.189 1.730
H -1.791 0.546 3.127
C 0.971 -1.840 -2.287
Br -0.689 -1.988 -1.293
H 1.151 -0.786 -2.458
H 0.840 -2.382 -3.214
H 1.752 -2.273 -1.676

17
CC(=O)/C=C/F and CC#N, binding energy 20.5 kJ/mol
C -0.800 1.018 0.808
C -0.667 0.368 -0.543
O -0.368 -0.808 -0.658
C -0.909 1.166 -1.760
C -1.256 2.449 -1.718
F -1.473 3.146 -2.832
H -0.537 0.302 1.578
H -0.137 1.879 0.885
H -1.823 1.366 0.957
H -0.796 0.660 -2.708
H -1.395 3.041 -0.826
C 1.699 -2.804 0.806
C 1.687 -1.717 1.777
N 1.670 -0.852 2.544
H 2.677 -2.865 0.336
H 1.485 -3.745 1.305
H 0.944 -2.605 0.051